## Computed reaction energies (isolated molecules, 298.15 K, ±0.6 kcal/mol)

reaction	type	heat of reaction (kcal/mol)	ΔG (kcal/mol)
C=CCC1OC1CC + Br → CCC1OC1CCCBr	addition of hydrogen bromide to the C=C bond	-17.4	-6.1
C=CCC1OC1c1ccncc1 + O[N+](=O)[O-] → C=CCC1OC1c1ccnc([N+](=O)[O-])c1 + O	nitration of the aromatic ring with nitric acid	-28.9	-27.3
CC(=O)C1OC1C#N + CO → COC(C)(O)C1OC1C#N	addition of methanol to the carbonyl group	-12.4	1.1
CC(=O)C1OC1C(=O)O + C → CC + O=CC1OC1C(=O)O	exchange of groups with methane	10.5	9.9
CC(=O)C1OC1C(F)(F)F + CO → COC(C)(O)C1OC1C(F)(F)F	addition of methanol to the carbonyl group	-11.0	2.6
CC(=O)C1OC1O + C#N → CC(O)(C#N)C1OC1O	addition of hydrogen cyanide to the carbonyl group	-9.2	1.8
CC(=O)CC1OC1C1CO1 + [H][H] → CC(O)CC1OC1C1CO1	hydrogenation of the C=O bond	-13.5	-5.5
CC(=O)CC1OC1c1ccco1 + C#N → CC(O)(C#N)CC1OC1c1ccco1	addition of hydrogen cyanide to the carbonyl group	-12.7	-0.8
CC(=O)NC1OC1C(N)=O + O → CC(=O)NC1OC1C(=O)O + N	hydrolysis of the C(=O)-N bond	2.7	3.3
CC(=O)NC1OC1C1CCC1 + O → CC(=O)NC(O)C(O)C1CCC1	opening of the epoxide with water	-27.0	-15.5
CC(=O)NC1OC1CC#N + C → CC#N + CC(=O)NC1OC1C	exchange of groups with methane	-0.7	-2.0
CC(=O)NC1OC1c1ccc(C)cc1 + O → CC(=O)NC(O)C(O)c1ccc(C)cc1	opening of the epoxide with water	-25.6	-14.2